Calculated electron affinities of radicals (isolated molecules, 298.15 K, machine-learned potential, ±0.02 eV)

radical                          anion                             electron affinity (eV)
CC(=O)CNS(=O)(=O)[CH]CN          CC(=O)CNS(=O)(=O)[CH-]CN          2.061
CC(=O)CNS(=O)(=O)[CH]Cc1ccccc1   CC(=O)CNS(=O)(=O)[CH-]Cc1ccccc1   2.252
CC(=O)[CH]NS(=O)(=O)CCN          CC(=O)[CH-]NS(=O)(=O)CCN          2.342
CC(=O)CNS(=O)(=O)[CH]CO          CC(=O)CNS(=O)(=O)[CH-]CO          2.402
CC(=O)CNS(=O)(=O)[CH]Cl          CC(=O)CNS(=O)(=O)[CH-]Cl          2.406
CC(=O)[CH]NS(=O)(=O)CCl          CC(=O)[CH-]NS(=O)(=O)CCl          2.471
CC(=O)[CH]NS(=O)(=O)CCc1ccccc1   CC(=O)[CH-]NS(=O)(=O)CCc1ccccc1   2.502
CC(=O)[CH]NS(=O)(=O)CC(F)(F)F    CC(=O)[CH-]NS(=O)(=O)CC(F)(F)F    2.583
CC(=O)[CH]NS(=O)(=O)CC=O         CC(=O)[CH-]NS(=O)(=O)CC=O         2.650
CC(=O)[CH]NS(=O)(=O)CC#N         CC(=O)[CH-]NS(=O)(=O)CC#N         2.706
CC(=O)[CH]NS(=O)(=O)CC(=O)O      CC(=O)[CH-]NS(=O)(=O)CC(=O)O      2.714
[CH2]C(=O)CNS(=O)(=O)CCN         [CH2-]C(=O)CNS(=O)(=O)CCN         2.735
CC(=O)[CH]NS(=O)(=O)CCO          CC(=O)[CH-]NS(=O)(=O)CCO          2.744
[CH2]C(=O)CNS(=O)(=O)CCl         [CH2-]C(=O)CNS(=O)(=O)CCl         2.847
[CH2]C(=O)CNS(=O)(=O)CC=O        [CH2-]C(=O)CNS(=O)(=O)CC=O        2.905
[CH2]C(=O)CNS(=O)(=O)CCc1ccccc1  [CH2-]C(=O)CNS(=O)(=O)CCc1ccccc1  2.917
[CH2]C(=O)CNS(=O)(=O)CC(F)(F)F   [CH2-]C(=O)CNS(=O)(=O)CC(F)(F)F   2.938
[CH2]C(=O)CNS(=O)(=O)CCO         [CH2-]C(=O)CNS(=O)(=O)CCO         2.943
[CH2]C(=O)CNS(=O)(=O)CC#N        [CH2-]C(=O)CNS(=O)(=O)CC#N        3.005
CC(=O)CNS(=O)(=O)[CH]C(F)(F)F    CC(=O)CNS(=O)(=O)[CH-]C(F)(F)F    3.109
CC(=O)CNS(=O)(=O)[CH]C#N         CC(=O)CNS(=O)(=O)[CH-]C#N         3.234
CC(=O)C[N]S(=O)(=O)CCN           CC(=O)C[N-]S(=O)(=O)CCN           3.394
CC(=O)C[N]S(=O)(=O)CCc1ccccc1    CC(=O)C[N-]S(=O)(=O)CCc1ccccc1    3.401
CC(=O)CNS(=O)(=O)[CH]C=O         CC(=O)CNS(=O)(=O)[CH-]C=O         3.403
CC(=O)CNS(=O)(=O)[CH]C(=O)O      CC(=O)CNS(=O)(=O)[CH-]C(=O)O      3.431
CC(=O)C[N]S(=O)(=O)CCO           CC(=O)C[N-]S(=O)(=O)CCO           3.454
CC(=O)C[N]S(=O)(=O)CCl           CC(=O)C[N-]S(=O)(=O)CCl           3.572
CC(=O)C[N]S(=O)(=O)CC=O          CC(=O)C[N-]S(=O)(=O)CC=O          3.597
CC(=O)C[N]S(=O)(=O)CC#N          CC(=O)C[N-]S(=O)(=O)CC#N          3.833
CC(=O)C[N]S(=O)(=O)CC(F)(F)F     CC(=O)C[N-]S(=O)(=O)CC(F)(F)F     3.858
CC(=O)CNS(=O)(=O)CC([O])=O       CC(=O)CNS(=O)(=O)CC(=O)[O-]       4.501